Calculated geometry (isolated molecules, Å, at the energy minimum)

17
C4H10O2S
H -0.4211 3.4073 -0.3534
C 0.2893 0.9217 0.0219
H -0.9992 -3.0666 -2.2642
H 1.1413 -3.2323 -0.9245
H 1.3674 1.0488 0.1716
O -0.4380 1.7537 0.8929
C -0.1522 3.1138 0.6657
S -1.2618 -3.2357 -0.9642
H -1.1805 -0.6353 0.1526
H 0.9099 3.3253 0.8221
C -0.1099 -0.5021 0.3202
C 0.3741 -2.6921 -0.3803
H -0.7402 3.6920 1.3720
O 0.6402 -1.3329 -0.5473
H 0.4047 -2.9790 0.6745
H 0.0627 1.1582 -1.0237
H 0.1133 -0.7447 1.3641
SMILES: COCCOCS

22
C5H12O4S
H -3.3415 2.1308 0.6918
S 1.4985 -0.2450 -2.0025
C 0.0088 -0.4924 -1.0318
H 1.0214 0.9428 0.7526
O 0.2995 -0.9402 0.2570
O 1.0791 0.0648 -3.3391
H 1.1807 -0.3300 1.9693
C 2.2519 -1.8413 -1.9908
C 0.5184 0.0951 1.2170
C -2.7984 1.6031 1.4697
H 2.4013 -2.1456 -0.9589
H -3.3797 0.7347 1.7923
H 3.2051 -1.7249 -2.5002
O 2.3631 0.6525 -1.2887
H 1.6151 -2.5396 -2.5259
H -0.5763 -1.2529 -1.5467
H -0.5378 1.1789 2.7217
C -0.7684 0.5241 1.8715
O -1.5589 1.2088 0.9257
H -1.3050 -0.3539 2.2490
H -2.6566 2.2691 2.3257
H -0.5203 0.4612 -1.0586
SMILES: COCCOCS(C)(=O)=O

20
C5H12O2S
H -2.3491 0.3577 -2.6361
H 0.3844 2.7767 -1.2462
C -0.1723 2.3474 -0.4166
H 0.7732 -3.2823 1.4716
H -0.9805 0.5404 1.1799
H 0.6012 -1.0364 2.4055
C 0.7627 -0.6727 1.3831
C -1.4174 0.7297 -2.2178
S -1.8500 1.9499 -0.9646
O 0.5746 1.2449 0.0158
H -0.8254 1.1868 -3.0082
H 1.8422 -0.5753 1.2197
O 0.2055 -1.5696 0.4510
H 0.3756 -3.4549 -0.2517
C 0.8565 -2.8172 0.4841
H 1.9167 -2.7146 0.2346
H -0.8681 -0.0898 -1.7611
H 0.3558 1.3142 2.0667
C 0.1038 0.6673 1.2187
H -0.2894 3.0976 0.3717
SMILES: COCCOCSC

19
C4H12O2Si
O -0.1235 -0.8799 0.4009
H 0.6951 -3.1722 2.3952
C 0.4184 3.6293 -0.7402
H 1.2576 3.7652 -0.0514
H -1.6947 -2.9430 2.1817
O 0.3336 2.2941 -1.1793
H -0.7829 1.6399 0.4348
H 0.9885 -0.2232 -1.2144
Si -0.4525 -3.3163 1.4815
H -0.5019 3.9375 -0.2347
H -0.5477 -4.7208 1.0338
H -1.0529 -2.3515 -0.7293
H 0.6944 -2.5186 -0.5745
H -0.7689 -0.0556 -1.3828
H 0.5708 4.2508 -1.6175
C -0.2141 -2.2265 -0.0321
C 0.1425 1.4066 -0.1035
H 0.9735 1.4715 0.6077
C 0.0646 0.0126 -0.6759
SMILES: COCCOC[SiH3]

28
C7H18O2Si
H -1.0545 -2.9786 -4.1295
H 0.0084 -0.9188 3.4622
H -0.2732 -1.4377 1.7956
H -1.3760 1.4823 0.1947
H 2.4593 -0.1331 1.0006
H -1.4838 -0.4702 2.6349
O -0.0187 0.1923 -0.6975
C -0.2692 -0.8674 -2.8067
H 0.0165 1.2258 -2.4800
H -1.5754 0.6080 -1.9857
O -1.1788 -1.8578 -2.3906
H -0.4076 -0.6498 -3.8736
H 0.0623 -3.4552 -2.8313
C -0.4114 -0.6182 2.5012
C -0.2924 1.3032 0.1445
H 0.4839 3.3032 2.5798
C -0.9435 -3.0805 -3.0448
C -0.5029 0.3831 -2.0062
H 0.7620 -1.2082 -2.6576
H 2.6947 0.4177 2.6621
Si 0.4059 0.9273 1.8560
C 0.0345 2.3863 2.9635
H 0.1577 2.2169 -0.2712
C 2.2472 0.6750 1.7010
H -1.0396 2.5518 3.0563
H -1.6759 -3.7927 -2.6770
H 2.7397 1.5762 1.3332
H 0.4306 2.2193 3.9664
SMILES: COCCOC[Si](C)(C)C

26
C10H13ClO2
C 1.6759 1.2715 0.6805
H 0.0030 -2.2642 -1.2473
C -2.7088 -0.2573 -1.2452
C 2.0007 0.3289 1.8161
H 1.3726 -1.7978 0.6851
C 1.1198 1.2846 -1.5872
H 2.4078 2.0890 0.6625
Cl -4.0131 0.2348 -2.2753
C -1.5455 -0.1083 0.8448
H 0.0551 1.4446 -1.3910
C -0.7339 -1.5604 -0.8819
O 0.9278 -0.4945 2.2310
C -1.7840 -1.1832 -1.7097
H 0.6818 1.7053 0.8361
H 2.2695 0.9113 2.6961
C -2.6001 0.2854 0.0272
H 1.6073 2.2545 -1.7253
H 2.8606 -0.2858 1.5286
H -1.4460 0.3099 1.8367
H 0.1899 -2.3308 1.8896
H -3.3309 1.0032 0.3692
H 1.2307 0.6959 -2.4931
H -1.8830 -1.5895 -2.7054
O 1.7191 0.5594 -0.5366
C -0.6017 -1.0286 0.3982
C 0.5252 -1.4779 1.2964
SMILES: COCCOCc1ccc(Cl)cc1